## Bonds broken and formed (calculated, isolated molecules, 298.15 K, bond dissociation enthalpies in kcal/mol, from a machine-learned potential, ±0.6 kcal/mol)

C#CCCC(C#N)c1ccc(C#N)cc1 + CCl (chloromethane) -> C#CC (propyne) + N#Cc1ccc(C(C#N)CCCl)cc1
Broken: C-C in C#CCCC(C#N)c1ccc(C#N)cc1 126.1, C-Cl in CCl (chloromethane) 83.6
Formed: C-C in C#CC (propyne) 126.2, C-Cl in N#Cc1ccc(C(C#N)CCCl)cc1 85.2
ΔH = 209.7 - 211.4 = -1.7 kcal/mol

COc1ccc(C2COC(=O)C2S(C)=O)cc1 + F (hydrogen fluoride) -> CS(=O)C1C(=O)OCC1c1ccc(F)cc1 + CO (methanol)
Broken: C-O in COc1ccc(C2COC(=O)C2S(C)=O)cc1 102.2, F-H in F (hydrogen fluoride) 136.3
Formed: C-F in CS(=O)C1C(=O)OCC1c1ccc(F)cc1 126.5, O-H in CO (methanol) 104.7
ΔH = 238.5 - 231.2 = 7.3 kcal/mol

NCNC(=O)CC1CC1 + Cl (hydrogen chloride) -> NCNC(=O)C(Cl)C1CC1 + [H][H] (hydrogen)
Broken: C-H in NCNC(=O)CC1CC1 91.2, Cl-H in Cl (hydrogen chloride) 103.0
Formed: C-Cl in NCNC(=O)C(Cl)C1CC1 75.5, H-H in [H][H] (hydrogen) 104.1
ΔH = 194.2 - 179.6 = 14.6 kcal/mol